## Isomers (calculated, gas phase, 298.15 K)

### C16H22F2N2O2S (±1 kcal/mol)

| isomer | relative enthalpy (kcal/mol) |
| --- | --- |
| Cc1ccsc1N(C)C(=O)[C@H]1[C@H](C)C[C@](F)(C(N)=O)CC[C@H]1F | 0.0 |
| CS(=O)(=O)c1ccc(C[C@H]2CC[C@H]3C[C@@H](C(F)F)CC[C@@H]32)nn1 | 42.3 |

### C10H14S (±0.5 kcal/mol)

| isomer | relative enthalpy (kcal/mol) |
| --- | --- |
| CS[C@H](C)Cc1ccccc1 | 2.4 |
| C[C@H](CS)Cc1ccccc1 | 0.3 |
| CSC[C@H](C)c1ccccc1 | 3.1 |
| C[C@H](S)CCc1ccccc1 | 0.0 |
| S/C=C/C=C/C=C/C1CCC1 | 53.6 |

### C5H8N2O4S (±0.2 kcal/mol)

| isomer | relative enthalpy (kcal/mol) |
| --- | --- |
| C[S@](=O)CC(=O)O/N=C/C(N)=O | 0.0 |
| C[S@](=O)CC(=O)O/N=C\C(N)=O | 0.7 |

### C19H26N2 (±0.9 kcal/mol)

| isomer | relative enthalpy (kcal/mol) |
| --- | --- |
| CC(C)(C)[C@H]1CCC[C@H](Nc2cccc3ccccc23)N1 | 0.0 |
| C(=N/c1ccc2c(c1)CCCC2)/[C@H]1CC[C@@H]2CNCC[C@@H]21 | 16.7 |

### C11H13NO2Si (±0.2 kcal/mol)

| isomer | relative enthalpy (kcal/mol) |
| --- | --- |
| Cc1ccc([C@H]2C(=O)NC(=O)[C@@H]2[SiH3])cc1 | 0.0 |
| Cc1ccc([C@H]2C(=O)NC(=O)[C@H]2[SiH3])cc1 | 0.4 |

### C5H4F3NO5 (±0.2 kcal/mol)

| isomer | relative enthalpy (kcal/mol) |
| --- | --- |
| O=C(/C=C(\O)OC(F)(F)F)C[N+](=O)[O-] | 0.0 |
| O=C(/C=C(/O)OC(F)(F)F)C[N+](=O)[O-] | 13.6 |

### C5H10ClNO2S (±0.5 kcal/mol)

| isomer | relative enthalpy (kcal/mol) |
| --- | --- |
| CN(/C=C/S(C)(=O)=O)CCl | 21.6 |
| CS(=O)(=O)N1CC[C@H](Cl)C1 | 4.5 |
| CN(CCl)C(=O)C[S@](C)=O | 10.6 |
| C[S@](=O)CC[C@H](Cl)C(N)=O | 0.0 |
| C[S@](=O)CNC(=O)CCCl | 3.8 |

### C6H9N5O4S2 (±0.3 kcal/mol)

| isomer | relative enthalpy (kcal/mol) |
| --- | --- |
| NNc1cc(NS(=O)(=O)[C@H]2O[C@@H]2/C=N\O)ns1 | 0.5 |
| NNc1cc(NS(=O)(=O)[C@H]2O[C@H]2/C=N\O)ns1 | 0.0 |
| NNc1cc(NS(=O)(=O)[C@H]2O[C@H]2/C=N/O)ns1 | 0.9 |
| NNc1cc(NS(=O)(=O)[C@H]2O[C@@H]2/C=N/O)ns1 | 0.2 |